Enthalpies of isomers, computed (gas phase, 298.15 K, ±0.014 eV):

C16H21N5O3:

| isomer | enthalpy above the lowest of these (eV) |
| --- | --- |
| CC(C)[C@H](Oc1cnccc1O)c1ncc(N(C)C)nc1/C=N\O | 0.186 |
| CC(C)[C@H](Oc1cnccc1O)c1ncc(N(C)C)nc1/C=N/O | 0.000 |

C13H24N2O4:

| isomer | enthalpy above the lowest of these (eV) |
| --- | --- |
| O=[N+]([O-])[C@H](O)CN1CCCC[C@H]2C[C@H](CCO)C[C@H]21 | 0.160 |
| O=[N+]([O-])[C@H](O)CN1CCCC[C@H]2C[C@@H](CCO)C[C@@H]21 | 0.124 |
| O=[N+]([O-])[C@H](O)CN1CCCC[C@H]2C[C@H](CCO)C[C@@H]21 | 0.098 |
| O=[N+]([O-])[C@H](O)CN1CCCC[C@H]2C[C@@H](CCO)C[C@H]21 | 0.000 |